Deprotonation enthalpies, computed (isolated molecules, 298.15 K, ±0.02 eV):

**C#CC1CCN(O)C1**

ion formed: atom, deprotonation enthalpy (eV)
C#CC1CCN([O-])C1: O, 16.084
[C-]#CC1CCN(O)C1: C, 16.394

**C#CC1CCN(S)C1**

C#CC1CCN([S-])C1: S, 15.179
[C-]#CC1CCN(S)C1: C, 16.264

**C#CC1CCNC1**

[C-]#CC1CCNC1: C, 16.313
C#CC1CC[N-]C1: N, 16.683

**C#CN1CCC(Br)C1**

[C-]#CN1CCC(Br)C1: C, 16.396

**C#CN1CCC(C=O)C1**

C#CN1CC[C-](C=O)C1: C, 15.444
[C-]#CN1CCC(C=O)C1: C, 16.269

**C#CN1CCC(CC)C1**

[C-]#CN1CCC(CC)C1: C, 16.580